Proton affinities of C=CCC=NN (calculated, gas phase, 298.15 K, ±0.4 kcal/mol)

ion formed: atom; proton affinity (kcal/mol)
- C=CCC=[NH+]N: N; 216.0
- C=CCC=N[NH3+]: N; 209.7